Reaction enthalpies from bond strengths (calculated, isolated molecules, 298.15 K, bond dissociation enthalpies in kcal/mol, machine-learned potential, ±0.6 kcal/mol)

O=C(NCCO)NCc1ccccc1 + N → NCc1ccccc1 + NC(=O)NCCO
Broken: C-N in O=C(NCCO)NCc1ccccc1 79.4, N-H in N 107.2
Formed: C-N in NCc1ccccc1 73.0, N-H in NC(=O)NCCO 108.3
ΔH = 186.6 - 181.3 = 5.3 kcal/mol